**Isomers (computed, gas phase, 298.15 K)**

C12H13NO2 (±1 kJ/mol)

isomer,ΔH relative to the lowest isomer listed (kJ/mol)
C=C[C@H](N/C=C\C=O)Oc1ccccc1,0.0
C=C[C@H](N/C=C/C=O)Oc1ccccc1,12.0

C13H19F2N3OS (±1.3 kJ/mol)

isomer,ΔH relative to the lowest isomer listed (kJ/mol)
CS[C@H]1C[C@H](Oc2cnccc2N)CNC[C@@H]1C(F)F,0.0
CS[C@H]1C[C@H](Oc2cnccc2N)CNC[C@H]1C(F)F,5.6
CS[C@H]1C[C@@H](Oc2cnccc2N)CNC[C@H]1C(F)F,12.8
CS[C@H]1C[C@@H](Oc2cnccc2N)CNC[C@@H]1C(F)F,13.1

C5H7F3N4 (±2 kJ/mol)

isomer,ΔH relative to the lowest isomer listed (kJ/mol)
NCc1ncnn1CC(F)(F)F,0.0
CN(CC(F)(F)F)c1nnc[nH]1,44.0
CN(C)c1n[nH]nc1C(F)(F)F,101.5